**Computed conformers (isolated molecules, atoms numbered as in the SMILES, hydrogens last, ±0.1 kcal/mol)**

**N[C@@H]1C(=O)OC[C@@H]1C(F)(F)F**

conformer,shape,energy above the lowest (kcal/mol)
1,H12-N1-C2-C3 -59°; C6-C7-C8-F9 55°,0.00
2,H12-N1-C2-C3 -155°; C6-C7-C8-F9 56°,0.51
3,H12-N1-C2-C3 -177°; C6-C7-C8-F9 69°,0.68
4,H12-N1-C2-C3 59°; C6-C7-C8-F9 -53°,1.59
5,H12-N1-C2-C3 -176°; C6-C7-C8-F9 -51°,3.15

**N[C@@H]1C(=O)OC[C@H]1C(F)(F)F**

conformer,shape,energy above the lowest (kcal/mol)
1,H12-N1-C2-C3 -159°; C6-C7-C8-F9 -62°,0.00
2,H12-N1-C2-C3 53°; C6-C7-C8-F9 63°,1.36
3,H12-N1-C2-C3 169°; C6-C7-C8-F9 178°,2.90

**CNc1[nH]c(/C=N/O)nc1NCC(=O)c1cccc(N)c1CCO**

conformer,shape,energy above the lowest (kcal/mol)
1,C1-N2-C3-N4 98°; N4-C5-C6-N7 0°; C6-N7-O8-H31 -180°; N9-C10-N11-C12 65°; C10-N11-C12-C13 71°; hydrogen bond N20-H···O24 2.26 Å,0.00
2,C1-N2-C3-N4 32°; N4-C5-C6-N7 0°; C6-N7-O8-H31 -179°; N9-C10-N11-C12 -50°; C10-N11-C12-C13 -88°,0.59
3,C1-N2-C3-N4 42°; N4-C5-C6-N7 0°; C6-N7-O8-H31 -180°; N9-C10-N11-C12 -20°; C10-N11-C12-C13 81°,3.30
4,C1-N2-C3-N4 94°; N4-C5-C6-N7 -4°; C6-N7-O8-H31 180°; N9-C10-N11-C12 5°; C10-N11-C12-C13 80°; hydrogen bond O24-H···N9 1.90 Å,3.64
5,C1-N2-C3-N4 -107°; N4-C5-C6-N7 0°; C6-N7-O8-H31 -180°; N9-C10-N11-C12 23°; C10-N11-C12-C13 -135°,4.73

**CNc1[nH]c(/C=N\O)nc1NCC(=O)c1cccc(N)c1CCO**

conformer,shape,energy above the lowest (kcal/mol)
1,C1-N2-C3-N4 -103°; N4-C5-C6-N7 -179°; C6-N7-O8-H31 2°; N9-C10-N11-C12 36°; C10-N11-C12-C13 71°; hydrogen bond O8-H···N9 1.78 Å; hydrogen bond O24-H···O14 1.88 Å,0.00
2,C1-N2-C3-N4 112°; N4-C5-C6-N7 0°; C6-N7-O8-H31 180°; N9-C10-N11-C12 27°; C10-N11-C12-C13 69°; hydrogen bond N4-H···O8 2.10 Å,0.16
3,C1-N2-C3-N4 92°; N4-C5-C6-N7 0°; C6-N7-O8-H31 -180°; N9-C10-N11-C12 138°; C10-N11-C12-C13 -156°; hydrogen bond N4-H···O8 2.07 Å; hydrogen bond O24-H···O14 1.90 Å,0.70
4,C1-N2-C3-N4 76°; N4-C5-C6-N7 5°; C6-N7-O8-H31 -180°; N9-C10-N11-C12 14°; C10-N11-C12-C13 -83°; hydrogen bond N4-H···O8 2.07 Å; hydrogen bond N20-H···O24 2.09 Å,2.41

**CC(=O)NCC#CCBr**

conformer,shape,energy above the lowest (kcal/mol)
1,C1-C2-N4-C5 178°; C2-N4-C5-C6 171°,0.00
2,C1-C2-N4-C5 -177°; C2-N4-C5-C6 -169°,0.03
3,C1-C2-N4-C5 177°; C2-N4-C5-C6 168°,0.04
4,C1-C2-N4-C5 179°; C2-N4-C5-C6 151°,0.10
5,C1-C2-N4-C5 -18°; C2-N4-C5-C6 -72°,2.43

**Cc1cnc(C=O)c(CCO)n1**

conformer,shape,energy above the lowest (kcal/mol)
1,N4-C5-C6-O7 166°; C5-C8-C9-C10 94°; C8-C9-C10-O11 -57°; C9-C10-O11-H22 -45°; hydrogen bond O11-H···O7 2.06 Å,0.00
2,N4-C5-C6-O7 178°; C5-C8-C9-C10 -171°; C8-C9-C10-O11 -66°; C9-C10-O11-H22 66°; hydrogen bond O11-H···N12 2.12 Å,0.14
3,N4-C5-C6-O7 179°; C5-C8-C9-C10 -172°; C8-C9-C10-O11 -66°; C9-C10-O11-H22 67°; hydrogen bond O11-H···N12 2.13 Å,0.58
4,N4-C5-C6-O7 -174°; C5-C8-C9-C10 -82°; C8-C9-C10-O11 175°; C9-C10-O11-H22 -70°,2.05
5,N4-C5-C6-O7 173°; C5-C8-C9-C10 85°; C8-C9-C10-O11 176°; C9-C10-O11-H22 173°,3.07